# Isomers (computed, isolated molecules, 298.15 K)

## C9H7F2N5 (±0.011 eV)

isomer                        relative enthalpy (eV)
FC(F)c1[nH]nnc1/C=N\c1cccnc1  0.191
FC(F)c1[nH]nnc1/C=N/c1cccnc1  0.000

## C8H9F3O2 (±0.02 eV)

isomer                              relative enthalpy (eV)
C=C(CO/C=C/[C@@H]1CO1)C(F)(F)F      2.875
C=C[C@@H](C=O)OC/C=C/C(F)(F)F       2.091
FC(F)(F)O[C@@H]1CCC=C1[C@@H]1CO1    1.622
C=CC[C@@H](C=O)/C=C\OC(F)(F)F       1.610
CC(=O)/C=C/[C@@H]1C[C@H]1OC(F)(F)F  1.443
C#CCC[C@@H](OC(C)=O)C(F)(F)F        1.318
CC(=O)C/C=C/C=C\OC(F)(F)F           1.088
O=C[C@@H]1C[C@@H](C(F)(F)F)CCC1=O   0.000

## C18H32N2O2S (±0.014 eV)

isomer                                                         relative enthalpy (eV)
C[C@@H]1CCCC[C@@H]2[C@H]1CCS[C@]1(O[C@@H]3CCCNCC3)N[C@@]21O    0.683
C[C@@H]1CCCC[C@@H]2[C@@H]1CCS[C@]1(O[C@@H]3CCCNCC3)N[C@]21O    0.066
C[C@@H]1CCCC[C@@H]2[C@@H]1CCS[C@@]1(O[C@@H]3CCCNCC3)N[C@@]21O  0.025
C[C@@H]1CCCC[C@@H]2[C@H]1CCS[C@]1(O[C@@H]3CCCNCC3)N[C@]21O     0.000

## C6H11NO (±0.008 eV)

isomer          relative enthalpy (eV)
CCC/C=C\C(N)=O  0.071
CCC/C=C/C(N)=O  0.000

## C11H10ClFN4O (±0.012 eV)

isomer                                   relative enthalpy (eV)
N#C[C@@H]1CC[C@H](F)CN1C(=O)c1nccnc1Cl   0.027
N#C[C@@H]1CC[C@@H](F)CN1C(=O)c1nccnc1Cl  0.000

## C8H10N2Si (±0.02 eV)

isomer                   relative enthalpy (eV)
[SiH3]/C=C/C=N/c1ccncc1  1.619
N#Cc1ccc([SiH2]CN)cc1    0.638
N#CC[SiH2]Cc1ccncc1      0.327
N#C[SiH2]Cc1ccc(N)cc1    0.000

## C8H8N2O3 (±0.01 eV)

isomer                               relative enthalpy (eV)
C#CC[C@@H]1C(=O)NC(=O)[C@@H]1C(N)=O  0.088
C#CC[C@@H]1C(=O)NC(=O)[C@H]1C(N)=O   0.000

## C8H14F2N2O2 (±0.01 eV)

isomer                                  relative enthalpy (eV)
CO[C@@H]1[C@H](NC(C)=O)NC[C@@H]1C(F)F   0.132
CO[C@@H]1[C@@H](NC(C)=O)NC[C@H]1C(F)F   0.069
CO[C@@H]1[C@@H](NC(C)=O)NC[C@@H]1C(F)F  0.006
CO[C@@H]1[C@H](NC(C)=O)NC[C@H]1C(F)F    0.000